Reaction energies (calculated, isolated molecules, 298.15 K, from a machine-learned potential, ±0.6 kcal/mol)

| reaction | type | reaction enthalpy (kcal/mol) |
| --- | --- | --- |
| C#CCNC[N+](=O)[O-] + [H][H] -> C=CCNC[N+](=O)[O-] | hydrogenation of the C#C bond to C=C | -42.5 |
| C#CCNC[N+](=O)[O-] + C -> C#C + CCNC[N+](=O)[O-] | exchange of groups with methane | 4.0 |
| C#CCNC[N+](=O)[O-] + C -> C#CC + CNC[N+](=O)[O-] | exchange of groups with methane | 0.9 |
| C#CCNC[N+](=O)[O-] + ClCl -> C#CCNC(Cl)[N+](=O)[O-] + Cl | chlorination of a saturated carbon | -25.5 |